Reaction energies (computed, gas phase, 298.15 K, ±0.8 kcal/mol)

| reaction | type | heat of reaction (kcal/mol) |
| --- | --- | --- |
| NS(=O)(=O)c1nccnc1S(=O)(=O)c1cc(Cl)cc2c1CCCC2 + Cl = NS(=O)(=O)c1nccnc1S(=O)(=O)c1cccc2c1CCCC2 + ClCl | reverse of the chlorination of the aromatic ring | 27.6 |
| NS(=O)(=O)c1nc(Cl)co1 + Cl = NS(=O)(=O)c1ncco1 + ClCl | reverse of the chlorination of the aromatic ring | 25.4 |
| NS(=O)(=O)c1ncc([N+](=O)[O-])s1 + O = NS(=O)(=O)c1nccs1 + O[N+](=O)[O-] | reverse of the nitration of the aromatic ring with nitric acid | 21.7 |
| NS(=O)(=O)c1ncnc2nc(C(F)(F)Cl)ccc12 + Cl = NS(=O)(=O)c1ncnc2nc(C(F)F)ccc12 + ClCl | reverse of the chlorination of a saturated carbon | 26.9 |
| NS(=O)(=O)c1nc(Cl)nnc1NC(=O)Nc1cnsn1 + Cl = NS(=O)(=O)c1ncnnc1NC(=O)Nc1cnsn1 + ClCl | reverse of the chlorination of the aromatic ring | 26.7 |
| NS(=O)(=O)c1nc(Cl)no1 + Cl = NS(=O)(=O)c1ncno1 + ClCl | reverse of the chlorination of the aromatic ring | 24.6 |